Calculated bond dissociation enthalpies of C#CCC1OC1CO (isolated molecules, 298.15 K, from a machine-learned potential, ±1.9 kJ/mol):

bond	radicals formed	bond dissociation enthalpy (kJ/mol)
C-H	[C]#CCC1OC1CO + hydrogen atom, [H]	558.8
C-C	[C]#C + [CH2]C1OC1CO	510.6
O-H	C#CCC1OC1C[O] + hydrogen atom, [H]	450.4
C-H	C#CC[C]1OC1CO + hydrogen atom, [H]	436.2
C-H	C#CCC1O[C]1CO + hydrogen atom, [H]	433.9
C-C	C#CCC1[CH]O1 + [CH2]O	395.0
C-O	C#CCC1OC1[CH2] + hydroxyl radical, [OH]	387.9
C-H	C#CCC1OC1[CH]O + hydrogen atom, [H]	386.7
C-H	C#C[CH]C1OC1CO + hydrogen atom, [H]	366.3
C-C	C#C[CH2] + OCC1[CH]O1	356.8